Calculated conformers (gas phase, atoms numbered as in the SMILES, hydrogens last, ±0.1 kcal/mol)

CC(=O)N[C@@H]1CO[C@H](CNC2CCCCC2)C1

conformer	shape	ΔE (kcal/mol)
1	C1-C2-N4-C5 179°; C2-N4-C5-C6 -91°; O7-C8-C9-N10 -56°; C8-C9-N10-C11 100°; C9-N10-C11-C12 77°; N10 on C11 axial; hydrogen bond N4-H···N10 2.12 Å	0.00
2	C1-C2-N4-C5 -176°; C2-N4-C5-C6 -158°; O7-C8-C9-N10 64°; C8-C9-N10-C11 179°; C9-N10-C11-C12 -172°; N10 on C11 equatorial	3.87
3	C1-C2-N4-C5 -174°; C2-N4-C5-C6 -75°; O7-C8-C9-N10 -174°; C8-C9-N10-C11 175°; C9-N10-C11-C12 167°; N10 on C11 axial	3.97
4	C1-C2-N4-C5 176°; C2-N4-C5-C6 -76°; O7-C8-C9-N10 -176°; C8-C9-N10-C11 -69°; C9-N10-C11-C12 -179°; N10 on C11 equatorial	4.03
5	C1-C2-N4-C5 175°; C2-N4-C5-C6 -76°; O7-C8-C9-N10 -178°; C8-C9-N10-C11 -54°; C9-N10-C11-C12 -180°; N10 on C11 axial	5.01

CC(=O)N[C@@H]1CO[C@H]1[Si](C)(C)CC(F)(F)F

conformer	shape	ΔE (kcal/mol)
1	C1-C2-N4-C5 -170°; C2-N4-C5-C6 -164°; O7-C8-Si9-C10 53°; C8-Si9-C12-C13 59°; Si9-C12-C13-F14 61°	0.00
2	C1-C2-N4-C5 -174°; C2-N4-C5-C6 -177°; O7-C8-Si9-C10 69°; C8-Si9-C12-C13 -78°; Si9-C12-C13-F14 51°	1.35
3	C1-C2-N4-C5 -177°; C2-N4-C5-C6 -178°; O7-C8-Si9-C10 -52°; C8-Si9-C12-C13 -172°; Si9-C12-C13-F14 65°	1.60
4	C1-C2-N4-C5 -177°; C2-N4-C5-C6 176°; O7-C8-Si9-C10 -34°; C8-Si9-C12-C13 -72°; Si9-C12-C13-F14 177°	1.75
5	C1-C2-N4-C5 -178°; C2-N4-C5-C6 -167°; O7-C8-Si9-C10 -175°; C8-Si9-C12-C13 -163°; Si9-C12-C13-F14 68°	1.81

CC(=O)N[C@@H]1COC[C@@H](C)C1

conformer	shape	ΔE (kcal/mol)
1	C1-C2-N4-C5 -176°; C2-N4-C5-C6 -161°; N4 on C5 axial; C10 on C9 equatorial	0.00
2	C1-C2-N4-C5 171°; C2-N4-C5-C6 -84°; N4 on C5 axial; C10 on C9 equatorial	1.27
3	C1-C2-N4-C5 177°; C2-N4-C5-C6 -80°; N4 on C5 equatorial; C10 on C9 axial	2.47
4	C1-C2-N4-C5 -174°; C2-N4-C5-C6 -153°; N4 on C5 equatorial; C10 on C9 axial	2.96
5	C1-C2-N4-C5 11°; C2-N4-C5-C6 -156°; N4 on C5 axial; C10 on C9 equatorial	3.34

CC(=O)N[C@@H]1COC[C@H](C)C1

conformer	shape	ΔE (kcal/mol)
1	C1-C2-N4-C5 178°; C2-N4-C5-C6 -81°; N4 on C5 equatorial; C10 on C9 equatorial	0.00
2	C1-C2-N4-C5 -173°; C2-N4-C5-C6 -156°; N4 on C5 equatorial; C10 on C9 equatorial	0.46
3	C1-C2-N4-C5 176°; C2-N4-C5-C6 65°; N4 on C5 equatorial; C10 on C9 equatorial	1.27
4	C1-C2-N4-C5 -10°; C2-N4-C5-C6 -87°; N4 on C5 equatorial; C10 on C9 equatorial	2.14
5	C1-C2-N4-C5 11°; C2-N4-C5-C6 -147°; N4 on C5 equatorial; C10 on C9 equatorial	2.57

CC(=O)N[C@@H]1COC[C@@](F)(Cl)C1

conformer	shape	ΔE (kcal/mol)
1	C1-C2-N4-C5 173°; C2-N4-C5-C6 -80°; N4 on C5 axial; F10 on C9 axial; Cl11 on C9 equatorial	0.00
2	C1-C2-N4-C5 178°; C2-N4-C5-C6 -78°; N4 on C5 equatorial; F10 on C9 equatorial; Cl11 on C9 axial	2.82
3	C1-C2-N4-C5 -175°; C2-N4-C5-C6 -157°; N4 on C5 equatorial; F10 on C9 equatorial; Cl11 on C9 axial	3.43
4	C1-C2-N4-C5 13°; C2-N4-C5-C6 -154°; N4 on C5 axial; F10 on C9 axial; Cl11 on C9 equatorial	4.85
5	C1-C2-N4-C5 -9°; C2-N4-C5-C6 -91°; N4 on C5 equatorial; F10 on C9 equatorial; Cl11 on C9 axial	4.95

CC(=O)N[C@@H]1COC[C@](F)(Cl)C1

conformer	shape	ΔE (kcal/mol)
1	C1-C2-N4-C5 173°; C2-N4-C5-C6 -80°; N4 on C5 axial; F10 on C9 equatorial; Cl11 on C9 axial	0.00
2	C1-C2-N4-C5 177°; C2-N4-C5-C6 65°; N4 on C5 equatorial; F10 on C9 axial; Cl11 on C9 equatorial	0.58
3	C1-C2-N4-C5 177°; C2-N4-C5-C6 -79°; N4 on C5 equatorial; F10 on C9 axial; Cl11 on C9 equatorial	0.78
4	C1-C2-N4-C5 11°; C2-N4-C5-C6 -147°; N4 on C5 equatorial; F10 on C9 axial; Cl11 on C9 equatorial	3.16
5	C1-C2-N4-C5 14°; C2-N4-C5-C6 -157°; N4 on C5 axial; F10 on C9 equatorial; Cl11 on C9 axial	4.61